Calculated vibrations (gas phase, harmonic)

OCCCc1cccc(S)c1, C9H12OS:

Frequencies (harmonic, cm-1): 31, 51, 107, 113, 155, 188, 233, 248, 270, 355, 385, 415, 445, 484, 525, 617, 692, 710, 778, 796, 853, 896, 904, 910, 939, 959, 986, 1016, 1060, 1077, 1103, 1112, 1132, 1168, 1190, 1240, 1243, 1265, 1316, 1323, 1344, 1369, 1390, 1459, 1461, 1478, 1499, 1517, 1529, 1623, 1643, 2718, 3014, 3037, 3054, 3055, 3089, 3111, 3171, 3173, 3183, 3200, 3859
Zero-point energy: 498.0 kJ/mol
Entropy at 298.15 K (vibrations below 60 cm^-1 counted as 60): 444.4 J/(mol K)
Rotational constants (GHz): 1.367, 0.628, 0.469

ClCc1cccc(/C=C\[C@H]2CO2)c1, C11H11ClO:

Frequencies (harmonic, cm-1): 21, 28, 53, 93, 133, 161, 212, 277, 298, 324, 372, 436, 482, 507, 559, 619, 682, 709, 731, 740, 772, 824, 830, 872, 914, 929, 942, 958, 975, 990, 997, 1016, 1100, 1111, 1122, 1162, 1171, 1183, 1188, 1195, 1253, 1269, 1287, 1301, 1328, 1351, 1375, 1468, 1475, 1497, 1523, 1532, 1631, 1654, 1690, 3097, 3107, 3151, 3156, 3162, 3175, 3176, 3179, 3182, 3203, 3203
Zero-point energy: 503.1 kJ/mol
Entropy at 298.15 K (vibrations below 60 cm^-1 counted as 60): 461.2 J/(mol K)
Rotational constants (GHz): 0.862, 0.477, 0.327

C=C[C@H]1C(=O)NC(=O)[C@H]1C(C)=O, C8H9NO3:

Frequencies (harmonic, cm-1): 50, 53, 65, 137, 160, 167, 177, 230, 296, 333, 365, 442, 522, 524, 576, 604, 632, 638, 705, 728, 783, 814, 895, 912, 950, 984, 1009, 1025, 1052, 1077, 1164, 1185, 1210, 1230, 1257, 1303, 1325, 1348, 1359, 1375, 1399, 1466, 1473, 1484, 1693, 1778, 1801, 1848, 3038, 3040, 3112, 3118, 3144, 3168, 3204, 3242, 3623
Zero-point energy: 426.4 kJ/mol
Entropy at 298.15 K (vibrations below 60 cm^-1 counted as 60): 446.9 J/(mol K)
Rotational constants (GHz): 1.195, 0.923, 0.642

C=C[C@H]1C(=O)NC(=O)[C@@H]1C(C)=O, C8H9NO3:

Frequencies (harmonic, cm-1): 38, 59, 97, 134, 137, 151, 175, 207, 313, 327, 418, 448, 532, 541, 576, 605, 635, 655, 660, 668, 750, 870, 898, 936, 949, 981, 1013, 1026, 1044, 1074, 1169, 1190, 1198, 1232, 1253, 1299, 1324, 1351, 1377, 1379, 1401, 1460, 1475, 1485, 1694, 1781, 1799, 1844, 3020, 3042, 3065, 3116, 3150, 3169, 3178, 3242, 3621
Zero-point energy: 426.1 kJ/mol
Entropy at 298.15 K (vibrations below 60 cm^-1 counted as 60): 446.0 J/(mol K)
Rotational constants (GHz): 1.198, 0.876, 0.611

CC(C)(C)c1ccc2cccc(Cl)c2c1, C14H15Cl:

Frequencies (harmonic, cm-1): 43, 66, 131, 145, 176, 222, 235, 251, 268, 287, 334, 337, 350, 400, 409, 421, 427, 487, 517, 526, 545, 554, 660, 683, 686, 757, 798, 821, 845, 851, 901, 911, 915, 946, 956, 962, 980, 989, 1000, 1048, 1053, 1077, 1127, 1165, 1173, 1214, 1233, 1245, 1253, 1290, 1309, 1351, 1392, 1400, 1408, 1413, 1430, 1468, 1483, 1488, 1491, 1496, 1509, 1513, 1526, 1543, 1610, 1640, 1675, 3029, 3030, 3034, 3105, 3106, 3111, 3112, 3115, 3116, 3173, 3181, 3193, 3200, 3213, 3229
Zero-point energy: 656.5 kJ/mol
Entropy at 298.15 K (vibrations below 60 cm^-1 counted as 60): 477.2 J/(mol K)
Rotational constants (GHz): 0.905, 0.371, 0.279

C#CC[C@H](/C=C/OC(F)(F)F)OC=C, C9H9F3O2:

Frequencies (harmonic, cm-1): 10, 46, 54, 71, 90, 108, 124, 171, 200, 255, 256, 293, 337, 375, 405, 442, 463, 525, 579, 621, 626, 650, 663, 685, 698, 713, 822, 845, 866, 910, 940, 947, 988, 994, 1005, 1093, 1115, 1171, 1209, 1218, 1235, 1254, 1303, 1317, 1325, 1356, 1361, 1378, 1396, 1446, 1483, 1681, 1748, 2179, 3028, 3060, 3110, 3180, 3196, 3210, 3231, 3276, 3462
Zero-point energy: 435.4 kJ/mol
Entropy at 298.15 K (vibrations below 60 cm^-1 counted as 60): 507.6 J/(mol K)
Rotational constants (GHz): 0.936, 0.361, 0.290